Relaxed molecules, computed positions (Å). Atoms in no particular order

{"atoms": ["C", "N", "H", "H", "H", "H", "H", "N", "O", "C", "S", "H", "O"],
 "positions": [[0.585, -0.026, 1.102], [0.697, 0.318, -1.246], [0.259, -0.795, 1.796], [-1.385, -1.6, 0.41], [1.66, 0.075, 1.158], [-1.204, -1.51, -1.35], [0.579, 2.317, 0.908], [0.215, -0.48, -0.221], [1.669, 1.015, -0.995], [-1.149, -0.948, -0.426], [-0.204, 1.521, 1.644], [-1.857, -0.119, -0.457], [0.137, 0.233, -2.324]]}

Bonds of each atom but hydrogen, with their lengths:
C1: H3 1.086, H5 1.081, N8 1.447, S11 1.819
N2: N8 1.386, O9 1.222, O13 1.218
N8: C1 1.447, N2 1.386, C10 1.457
O9: N2 1.222
C10: H4 1.086, H6 1.083, N8 1.457, H12 1.091
S11: C1 1.819, H7 1.337
O13: N2 1.218

Double bond: N2=O13

SMILES: CN(CS)[N+](=O)[O-]

Atoms in the order of the SMILES: C10, N8, C1, S11, N2, O13, O9

{"atoms": ["F", "O", "O", "C", "H", "O", "H", "H", "C"],
 "positions": [[-1.971, 0.486, -0.542], [0.95, 0.269, 2.164], [-0.124, 0.36, 1.215], [0.283, -0.084, 0.024], [1.659, -0.105, 1.599], [1.394, -0.497, -0.195], [-0.435, 0.614, -1.836], [-0.96, -1.027, -1.402], [-0.797, -0.018, -1.027]]}

Bonds of each atom but hydrogen, with their lengths:
F1: C9 1.367
O2: O3 1.436, H5 0.981
O3: O2 1.436, C4 1.335
C4: O3 1.335, O6 1.205, C9 1.508
O6: C4 1.205
C9: F1 1.367, C4 1.508, H7 1.089, H8 1.089

Double bond: C4=O6

SMILES: O=C(CF)OO

Atoms in the order of the SMILES: O6, C4, C9, F1, O3, O2